Isomers of C6H11N3O (calculated, gas phase, 298.15 K, from a machine-learned potential, ±0.02 eV)

isomer: ΔH relative to the lowest isomer listed (eV)
- CN(CCC#N)C(=O)CN: 0.458
- CN(CCN)C(=O)CC#N: 0.570
- N#CCCNC(=O)CCN: 0.000
- CC(C)(C)CC(=O)N=[N+]=[N-]: 1.449